Molecules relaxed and distorted: computed positions (Å); atoms in the order of the SMILES, hydrogens last

# C=CC(=O)C(=O)B(O)O

Relaxed:
| atom | x (Å) | y (Å) | z (Å) |
| --- | --- | --- | --- |
| C1 | 1.618 | 1.976 | 0.404 |
| C2 | 1.758 | 0.669 | 0.651 |
| C3 | 0.774 | -0.374 | 0.334 |
| O4 | 0.952 | -1.526 | 0.705 |
| C5 | -0.515 | -0.107 | -0.460 |
| O6 | -0.632 | 0.893 | -1.149 |
| B7 | -1.728 | -1.190 | -0.432 |
| O8 | -2.856 | -0.827 | -1.077 |
| O9 | -1.645 | -2.379 | 0.187 |
| H10 | 2.392 | 2.667 | 0.710 |
| H11 | 0.753 | 2.372 | -0.100 |
| H12 | 2.635 | 0.287 | 1.160 |
| H13 | -2.748 | 0.037 | -1.485 |
| H14 | -0.759 | -2.498 | 0.551 |

0.382 eV higher:
| atom | x (Å) | y (Å) | z (Å) |
| --- | --- | --- | --- |
| C1 | 1.618 | 1.976 | 0.404 |
| C2 | 1.758 | 0.669 | 0.651 |
| C3 | 0.774 | -0.374 | 0.334 |
| O4 | 0.952 | -1.526 | 0.705 |
| C5 | -0.515 | -0.107 | -0.460 |
| O6 | -0.632 | 0.893 | -1.149 |
| B7 | -1.728 | -1.190 | -0.432 |
| O8 | -2.856 | -0.827 | -1.077 |
| O9 | -1.645 | -2.379 | 0.187 |
| H10 | 2.392 | 2.667 | 0.710 |
| H11 | 0.753 | 2.372 | -0.100 |
| H12 | 2.528 | 0.333 | 1.100 |
| H13 | -2.748 | 0.037 | -1.485 |
| H14 | -0.759 | -2.498 | 0.551 |

# CO[P@@](C)(=O)OCC(N)=O

Relaxed:
| atom | x (Å) | y (Å) | z (Å) |
| --- | --- | --- | --- |
| C1 | -2.752 | 0.360 | 0.083 |
| O2 | -1.628 | -0.414 | -0.362 |
| P3 | -0.264 | 0.312 | -0.710 |
| C4 | -0.198 | 0.481 | -2.476 |
| O5 | -0.059 | 1.554 | 0.046 |
| O6 | 0.801 | -0.821 | -0.458 |
| C7 | 0.990 | -1.408 | 0.838 |
| C8 | 2.054 | -0.740 | 1.699 |
| N9 | 2.248 | 0.581 | 1.523 |
| O10 | 2.655 | -1.425 | 2.506 |
| H11 | -2.430 | 1.118 | 0.791 |
| H12 | -3.239 | 0.833 | -0.769 |
| H13 | -3.438 | -0.337 | 0.552 |
| H14 | -0.961 | 1.195 | -2.785 |
| H15 | 0.779 | 0.866 | -2.762 |
| H16 | -0.373 | -0.477 | -2.957 |
| H17 | 1.308 | -2.431 | 0.675 |
| H18 | 0.047 | -1.415 | 1.389 |
| H19 | 1.582 | 1.143 | 1.009 |
| H20 | 2.876 | 1.028 | 2.167 |

7.474 eV higher:
| atom | x (Å) | y (Å) | z (Å) |
| --- | --- | --- | --- |
| C1 | -2.739 | 0.377 | 0.001 |
| O2 | -1.565 | -0.370 | -0.376 |
| P3 | -0.191 | 0.431 | -0.802 |
| C4 | -0.195 | 0.531 | -2.440 |
| O5 | -0.051 | 1.548 | 0.063 |
| O6 | 0.703 | -0.853 | -0.609 |
| C7 | 0.878 | -1.394 | 0.963 |
| C8 | 2.153 | -0.595 | 1.590 |
| N9 | 2.266 | 0.510 | 1.515 |
| O10 | 2.707 | -1.523 | 2.537 |
| H11 | -2.475 | 1.178 | 0.869 |
| H12 | -3.203 | 0.735 | -0.702 |
| H13 | -3.414 | -0.352 | 0.573 |
| H14 | -0.916 | 1.210 | -2.753 |
| H15 | 0.700 | 0.854 | -2.793 |
| H16 | -0.339 | -0.505 | -3.168 |
| H17 | 1.348 | -2.328 | 0.706 |
| H18 | 0.049 | -1.432 | 1.280 |
| H19 | 1.537 | 1.160 | 0.950 |
| H20 | 2.881 | 1.038 | 2.238 |